**Conformers of C=C(C)[C@@H]1C[C@H]1C#CC, calculated (gas phase, atoms numbered as in the SMILES, hydrogens last, machine-learned potential, ±0.1 kcal/mol)**

conformer: shape, ΔE (kcal/mol)
- 1: C1-C2-C4-C5 -21°, 0.00
- 2: C1-C2-C4-C5 96°, 0.46